Bond dissociation enthalpy by substituent (computed, gas phase, 298.15 K, ±2 kJ/mol):

substituent: molecule, product, bond dissociation enthalpy (kJ/mol)
tert-butyl: C=CC(C)(C)CC(C)(C)C, C=C[C](C)CC(C)(C)C + [CH3], 285
isopropyl: C=CC(C)(C)CC(C)C, C=C[C](C)CC(C)C + [CH3], 295
trifluoromethyl: C=CC(C)(C)CC(F)(F)F, C=C[C](C)CC(F)(F)F + [CH3], 299
bromo: C=CC(C)(C)CBr, C=C[C](C)CBr + [CH3], 301
benzyl: C=CC(C)(C)CCc1ccccc1, C=C[C](C)CCc1ccccc1 + [CH3], 304
cyclopropyl: C=CC(C)(C)CC1CC1, C=C[C](C)CC1CC1 + [CH3], 307
acetoxy: C=CC(C)(C)COC(C)=O, C=C[C](C)COC(C)=O + [CH3], 311
acetamido: C=CC(C)(C)CNC(C)=O, C=C[C](C)CNC(C)=O + [CH3], 313

tert-butyl: Cc1cncc(C(C)(C)C)c1, Cc1[c]c(C(C)(C)C)cnc1 + [H], 462
vinyl: C=Cc1cncc(C)c1, C=Cc1[c]c(C)cnc1 + [H], 466
acetyl: CC(=O)c1cncc(C)c1, CC(=O)c1[c]c(C)cnc1 + [H], 467
amino: Cc1cncc(N)c1, Cc1[c]c(N)cnc1 + [H], 471
acetoxy: CC(=O)Oc1cncc(C)c1, CC(=O)Oc1[c]c(C)cnc1 + [H], 472
trifluoromethyl: Cc1cncc(C(F)(F)F)c1, Cc1[c]c(C(F)(F)F)cnc1 + [H], 473
methoxycarbonyl: COC(=O)c1cncc(C)c1, COC(=O)c1[c]c(C)cnc1 + [H], 474
fluoro: Cc1cncc(F)c1, Cc1[c]c(F)cnc1 + [H], 479

ethynyl: C#CCC(C)CN(C)C, C#C[CH]C(C)CN(C)C + [H], 377
acetyl: CC(=O)CC(C)CN(C)C, CC(=O)[CH]C(C)CN(C)C + [H], 389
methylthio: CSCC(C)CN(C)C, CS[CH]C(C)CN(C)C + [H], 389
methoxycarbonyl: COC(=O)CC(C)CN(C)C, COC(=O)[CH]C(C)CN(C)C + [H], 399
nitro: CC(CN(C)C)C[N+](=O)[O-], CC([CH][N+](=O)[O-])CN(C)C + [H], 407
aminomethyl: CC(CCN)CN(C)C, CC([CH]CN)CN(C)C + [H], 413
methylsulfonyl: CC(CN(C)C)CS(C)(=O)=O, CC([CH]S(C)(=O)=O)CN(C)C + [H], 415
hydroxymethyl: CC(CCO)CN(C)C, CC([CH]CO)CN(C)C + [H], 425